# Calculated tautomers (isolated molecules, 298.15 K, machine-learned potential, ±1.9 kJ/mol)

tautomer A	tautomer B	ΔH (A to B) (kJ/mol)	ΔG (A to B) (kJ/mol)
C#CCC=CCN=C(C)O	C#CCC=CCNC(C)=O	-52.5	-55.4
C#CCC=CCNC(=C)O	C#CCC=CCNC(C)=O	-103.2	-106.8
COC(S)=C[Si](C)(C)C	COC(=S)C[Si](C)(C)C	-68.7	-65.6
CC(C)(C)c1ccc[nH]c1=O	CC(C)(C)c1cccnc1O	4.2	4.6
CC(C)c1cc(CF)n[nH]1	CC(C)c1cc(CF)[nH]n1	3.8	3.9